Calculated geometry and vibrations (isolated molecules, Å, at the energy minimum)

C=C[C@@H](N/C=C\SC)C1CC1, C9H15NS

Vibrational wavenumbers, cm⁻¹: 34, 40, 58, 78, 102, 108, 163, 186, 212, 225, 277, 354, 389, 448, 478, 495, 617, 671, 718, 732, 757, 781, 802, 841, 882, 913, 943, 955, 961, 972, 994, 996, 1021, 1052, 1078, 1081, 1138, 1154, 1178, 1202, 1211, 1222, 1288, 1303, 1312, 1335, 1350, 1371, 1422, 1446, 1474, 1474, 1476, 1490, 1519, 1677, 1694, 2958, 3046, 3137, 3141, 3141, 3146, 3148, 3156, 3165, 3171, 3191, 3229, 3236, 3242, 3525
Zero-point energy: 139.8 kcal/mol
Entropy at 298.15 K (vibrations below 60 cm^-1 counted as 60): 482.7 J/(mol K)
Rotational constants (GHz): 1.461, 0.465, 0.379

26
C9H15NS
C -0.25 -2.33 -1.53
H -0.47 2.98 1.61
H -0.90 2.77 -1.77
H -0.70 0.61 2.39
H 0.85 0.76 3.34
H -2.29 -3.34 0.34
H -0.63 -2.72 -2.46
C 0.27 1.07 2.48
C 0.17 2.67 -1.95
H -0.71 1.18 -0.02
C 0.07 -1.02 -1.44
C 0.37 1.00 -0.10
C 1.01 1.38 1.21
H -1.96 -4.57 -0.90
H -0.08 -0.37 -2.29
S 0.06 -3.45 -0.22
H 0.60 3.28 -2.74
C 0.41 2.49 2.01
C -1.60 -4.12 0.02
C 0.91 1.84 -1.23
H 0.63 -0.98 0.48
H -1.53 -4.88 0.79
H 1.97 1.73 -1.42
N 0.65 -0.41 -0.35
H 2.09 1.28 1.23
H 1.08 3.15 2.55

CC(=O)N[C@@H]1CC[C@@H]1C1CCC1, C10H17NO

Vibrational wavenumbers, cm⁻¹: 44, 58, 62, 75, 97, 128, 160, 185, 245, 323, 343, 386, 397, 432, 553, 586, 624, 671, 689, 767, 783, 797, 901, 910, 935, 941, 948, 954, 959, 980, 1008, 1013, 1024, 1058, 1067, 1118, 1128, 1170, 1203, 1206, 1224, 1237, 1251, 1258, 1260, 1260, 1270, 1273, 1286, 1289, 1297, 1322, 1384, 1407, 1422, 1478, 1482, 1485, 1489, 1494, 1505, 1516, 1541, 1744, 3020, 3053, 3054, 3056, 3060, 3065, 3068, 3075, 3094, 3110, 3114, 3119, 3130, 3132, 3134, 3151, 3652
Zero-point energy: 161.8 kcal/mol
Entropy at 298.15 K (vibrations below 60 cm^-1 counted as 60): 472.0 J/(mol K)
Rotational constants (GHz): 1.155, 0.769, 0.532

29
C10H17NO
H -1.12 0.87 -1.67
C 1.02 -0.51 -0.67
C -3.14 -0.98 1.35
H 0.81 -0.73 -1.72
H 2.19 -2.42 1.50
C 0.46 -1.56 0.33
H 3.12 -0.05 -0.01
C 0.63 0.91 -0.37
H 0.34 -2.52 -0.17
H -0.66 -0.82 1.97
C 1.25 2.03 -1.24
H -0.14 3.48 -0.39
H -3.89 -1.76 1.32
O -2.10 -1.84 -0.63
H -1.56 1.45 -0.06
N -0.74 -1.28 1.08
H -3.57 -0.08 0.92
H -0.45 3.24 -2.12
C -0.11 2.76 -1.21
C -1.96 -1.41 0.50
H 1.47 1.65 -2.24
C 2.43 -0.88 -0.16
H 0.79 1.14 0.69
H 2.91 -1.63 -0.77
H 1.73 -0.76 1.91
H 2.13 2.55 -0.86
C -0.77 1.42 -0.80
H -2.87 -0.78 2.39
C 1.79 -1.49 1.11

COc1ccc(CCCC(N)=O)cc1, C11H15NO2

Vibrational wavenumbers, cm⁻¹: 18, 26, 47, 62, 102, 119, 140, 177, 242, 256, 287, 332, 358, 394, 424, 438, 478, 520, 526, 556, 610, 646, 668, 720, 735, 782, 824, 832, 846, 864, 907, 950, 976, 1008, 1026, 1032, 1080, 1085, 1107, 1128, 1179, 1183, 1196, 1201, 1213, 1236, 1287, 1297, 1309, 1334, 1346, 1370, 1388, 1428, 1453, 1472, 1480, 1483, 1501, 1506, 1518, 1556, 1627, 1628, 1664, 1764, 3020, 3042, 3045, 3049, 3088, 3088, 3094, 3108, 3157, 3167, 3171, 3202, 3218, 3610, 3753
Zero-point energy: 154.1 kcal/mol
Entropy at 298.15 K (vibrations below 60 cm^-1 counted as 60): 501.1 J/(mol K)
Rotational constants (GHz): 1.517, 0.330, 0.298

29
C11H15NO2
H -1.73 0.68 0.92
H -1.90 -1.72 1.52
H -0.65 -4.66 -1.53
H -0.55 1.96 -2.22
C -0.26 -4.66 -0.52
N 0.18 2.39 2.76
C 0.46 2.97 1.57
O 0.01 4.06 1.26
H -0.49 -5.61 -0.04
O -0.87 -3.66 0.27
H 1.77 1.84 -1.41
H -0.42 2.87 3.40
C -1.24 -0.07 0.31
H 0.65 -0.34 -2.47
C -0.52 0.35 -0.82
C 0.09 -0.63 -1.59
C -0.37 1.81 -1.15
H 0.48 -2.71 -1.90
C -1.34 -1.40 0.65
H 0.48 1.45 2.97
C -0.72 -2.37 -0.14
H 1.07 3.41 -1.06
H -1.12 2.39 -0.62
H 1.37 1.12 0.94
C 1.38 2.18 0.66
H 2.39 2.55 0.84
C 1.02 2.35 -0.81
H 0.82 -4.53 -0.55
C -0.00 -1.99 -1.27